Bond dissociation enthalpies of FN1CC1 (calculated, gas phase, 298.15 K, machine-learned potential, ±1.6 kJ/mol)

bond: radicals formed, bond dissociation enthalpy (kJ/mol)
F-N: fluorine atom ([F]) + C1C[N]1, 285.5
C-H: FN1[CH]C1 + hydrogen atom ([H]), 442.0